Reaction energies (calculated, gas phase, 298.15 K, from a machine-learned potential, ±3 kJ/mol)

reaction: type | reaction enthalpy (kJ/mol)
- CCOC1COSC1 + chlorine, ClCl -> CC(Cl)OC1COSC1 + hydrogen chloride, Cl: chlorination of a saturated carbon | -144
- Nc1ccc(C2CN=NN2)cc1 + nitric acid, O[N+](=O)[O-] -> Nc1ccc(C2CN=NN2)c([N+](=O)[O-])c1 + water, O: nitration of the aromatic ring with nitric acid | -117